**Calculated reaction enthalpies from bond strengths (isolated molecules, 298.15 K, bond dissociation enthalpies in kJ/mol, from a machine-learned potential, ±3 kJ/mol)**

CN(C)c1ccc2nc(Br)[nH]c2c1 + CCl → C + CN(C)c1cc(Cl)c2nc(Br)[nH]c2c1: ΔH -17.5 kJ/mol
  broken: H-C in CN(C)c1ccc2nc(Br)[nH]c2c1 478.8, C-Cl in CCl 349.7
  formed: H-C in C 438.0, C-Cl in CN(C)c1cc(Cl)c2nc(Br)[nH]c2c1 408.0